## Geometry and vibrations (calculated, gas phase, Å, at the energy minimum)

### C=CO[C@@H](/C=C\CC(C)=O)[S@@](C)=O, C9H14O3S

27
C=CO[C@@H](/C=C\CC(C)=O)[S@@](C)=O C9H14O3S
H 0.0071 1.6883 -2.2668
H 1.0219 4.1893 -0.7572
C 0.0332 -3.0497 -0.2984
C 1.2311 -0.9766 -0.9887
C 1.4683 0.2320 -0.4734
C 0.7221 3.1639 -0.9135
O -0.3550 -0.7234 1.9286
C -1.1874 -3.5092 0.4433
H -0.5437 1.0036 -0.1909
H -0.8750 -1.1215 -0.5358
C -0.9124 1.7954 2.4336
H 2.4738 0.6345 -0.4885
H -1.3451 -2.8319 1.2832
O 0.8679 2.4580 0.2442
H -1.7741 1.6714 1.7798
H -1.1874 1.5719 3.4612
H -2.0644 -3.4449 -0.2022
C -0.0774 -1.6964 -0.9980
C 0.4693 1.1049 0.2100
H -0.4943 2.7954 2.3574
H -1.0512 -4.5271 0.7941
H -0.3708 -1.9209 -2.0298
C 0.2803 2.7155 -2.0866
S 0.3357 0.5917 1.9764
H 2.0647 -1.5232 -1.4095
O 1.0478 -3.7049 -0.3674
H 0.2147 3.4140 -2.9049

Vibrational wavenumbers, cm⁻¹: 19, 50, 54, 71, 94, 119, 152, 160, 173, 193, 215, 235, 264, 307, 338, 347, 372, 442, 466, 486, 548, 596, 633, 693, 707, 716, 825, 843, 851, 892, 946, 951, 966, 980, 985, 996, 1018, 1047, 1066, 1098, 1127, 1199, 1216, 1221, 1237, 1271, 1320, 1330, 1352, 1357, 1395, 1429, 1444, 1458, 1463, 1468, 1477, 1486, 1679, 1707, 1778, 3015, 3034, 3040, 3048, 3116, 3131, 3153, 3164, 3169, 3170, 3181, 3191, 3215, 3277
Zero-point energy: 136.1 kcal/mol
Entropy at 298.15 K (vibrations below 60 cm^-1 counted as 60): 521.8 J/(mol K)
Rotational constants (GHz): 1.014, 0.462, 0.358

### C=CO[C@@H](/C=C\CC(C)=O)[S@](C)=O, C9H14O3S

27
C=CO[C@@H](/C=C\CC(C)=O)[S@](C)=O C9H14O3S
C -0.8840 0.3045 -2.9232
H 2.7756 -0.9907 1.2774
H -0.8617 1.2940 2.7799
H -1.2946 -1.7615 -2.9109
C 0.0546 -0.2238 1.1087
O 0.1858 -1.8886 -0.9633
H 2.5011 -0.5070 -0.4379
S 0.7146 -1.8084 0.4223
C -0.0960 0.6927 3.2546
O -0.0426 0.9055 -3.5514
H 1.2966 1.5170 0.7114
H -1.0247 -0.4011 1.1017
O 0.5487 -0.1911 2.4316
C 0.4413 0.9787 0.3210
H 0.2787 2.2628 -1.3034
H -0.3140 1.5101 5.1521
C -1.2777 0.7392 -1.5139
C 2.4289 -1.3070 0.2953
C -0.1361 1.3936 -0.8101
H 0.9863 0.1883 4.9860
H -2.6926 -0.7691 -3.3127
H -1.4026 -1.0062 -4.5262
H -1.6658 -0.1222 -0.9767
C 0.2159 0.7989 4.5409
H 2.9814 -2.1804 -0.0407
C -1.6196 -0.8833 -3.4701
H -2.0976 1.4552 -1.6422

Vibrational wavenumbers, cm⁻¹: 22, 27, 53, 64, 68, 93, 124, 143, 167, 206, 221, 245, 249, 293, 339, 355, 390, 396, 480, 492, 510, 601, 633, 681, 693, 715, 820, 841, 860, 886, 928, 953, 956, 962, 971, 998, 1025, 1049, 1103, 1125, 1141, 1197, 1198, 1223, 1250, 1274, 1322, 1327, 1344, 1351, 1394, 1429, 1437, 1458, 1465, 1472, 1477, 1486, 1695, 1705, 1778, 3015, 3036, 3041, 3048, 3116, 3127, 3159, 3161, 3164, 3164, 3169, 3182, 3189, 3279
Zero-point energy: 135.8 kcal/mol
Entropy at 298.15 K (vibrations below 60 cm^-1 counted as 60): 530.5 J/(mol K)
Rotational constants (GHz): 1.169, 0.403, 0.346